**Heats of reaction, calculated (gas phase, 298.15 K, from a machine-learned potential, ±0.02 eV)**

reaction: type | heat of reaction (eV)
COC(O)Cl + ClCl ⇌ OC(Cl)OCCl + Cl: chlorination of a saturated carbon | -1.296
COC(O)Cl + O ⇌ COC(O)O + Cl: exchange of chlorine for hydroxyl | -0.116
COC(O)Cl ⇌ COC(=O)Cl + [H][H]: loss of hydrogen from the alcohol | 0.228
COC(O)Cl + ClCl ⇌ COC(O)(Cl)Cl + Cl: chlorination of a saturated carbon | -1.156